Bonds broken and formed, calculated (isolated molecules, 298.15 K, bond dissociation enthalpies in kcal/mol, from a machine-learned potential, ±0.5 kcal/mol)

NC(=O)C1CC(CO)OC1=O + F -> OCF + NC(=O)C1CCOC1=O
Broken: C-C in NC(=O)C1CC(CO)OC1=O 89.2, F-H in F 136.3
Formed: C-F in OCF 116.6, C-H in NC(=O)C1CCOC1=O 97.8
ΔH = 225.5 - 214.4 = 11.1 kcal/mol

C#Cc1cccnc1C=O + CCl -> Cc1cccnc1C=O + C#CCl
Broken: C-C in C#Cc1cccnc1C=O 138.4, C-Cl in CCl 83.6
Formed: C-C in Cc1cccnc1C=O 105.3, C-Cl in C#CCl 109.6
ΔH = 222.0 - 214.9 = 7.1 kcal/mol